Relaxed molecules, calculated positions (Å). Atoms in the order of the SMILES, hydrogens last

atom x y z
F1 2.119 -0.431 3.391
C2 1.872 -1.350 2.455
F3 1.173 -2.334 3.034
F4 3.053 -1.877 2.099
C5 1.144 -0.780 1.274
C6 0.606 -1.656 0.334
C7 -0.051 -1.151 -0.776
C8 -0.184 0.228 -0.950
C9 -0.916 0.739 -2.134
O10 -1.035 2.159 -2.273
C11 -2.221 1.412 -2.028
S12 -3.139 1.644 -0.528
C13 0.363 1.096 -0.010
C14 1.030 0.593 1.103
H15 0.700 -2.723 0.475
H16 -0.469 -1.828 -1.508
H17 -0.707 0.217 -3.063
H18 -2.894 1.359 -2.875
H19 -2.168 1.258 0.308
H20 0.266 2.161 -0.159
H21 1.455 1.264 1.833

Bonds of each atom but hydrogen, with their lengths:
F1: C2 1.335
C2: F1 1.335, F3 1.339, F4 1.341, C5 1.500
F3: C2 1.339
F4: C2 1.341
C5: C2 1.500, C6 1.393, C14 1.388
C6: C5 1.393, C7 1.385, H15 1.080
C7: C6 1.385, C8 1.396, H16 1.081
C8: C7 1.396, C9 1.483, C13 1.391
C9: C8 1.483, O10 1.432, C11 1.472, H17 1.086
O10: C9 1.432, C11 1.423
C11: C9 1.472, O10 1.423, S12 1.774, H18 1.083
S12: C11 1.774, H19 1.338
C13: C8 1.391, C14 1.392, H20 1.080
C14: C5 1.388, C13 1.392, H21 1.079

Aromatic bonds: C5:C6, C5:C14, C6:C7, C7:C8, C8:C13, C13:C14

SMILES: FC(F)(F)c1ccc([C@@H]2O[C@@H]2S)cc1

atom x y z
N1 -1.854 -1.082 2.106
C2 -0.849 -0.864 1.172
C3 -0.281 0.382 0.812
C4 0.702 0.027 -0.073
O5 1.643 0.768 -0.741
C6 1.171 1.526 -1.765
F7 2.208 2.106 -2.332
F8 0.329 2.465 -1.348
F9 0.536 0.793 -2.673
N10 0.703 -1.308 -0.201
N11 -0.259 -1.884 0.563
H12 -2.597 -0.405 2.055
H13 -2.218 -2.020 2.047
H14 -0.534 1.368 1.152
H15 1.304 -1.870 -0.773

Bonds of each atom but hydrogen, with their lengths:
N1: C2 1.389, H12 1.006, H13 1.008
C2: N1 1.389, C3 1.416, N11 1.326
C3: C2 1.416, C4 1.370, H14 1.073
C4: C3 1.370, O5 1.371, N10 1.341
O5: C4 1.371, C6 1.359
C6: O5 1.359, F7 1.317, F8 1.328, F9 1.329
F7: C6 1.317
F8: C6 1.328
F9: C6 1.329
N10: C4 1.341, N11 1.357, H15 1.002
N11: C2 1.326, N10 1.357

Aromatic bonds: C2:C3, C2:N11, C3:C4, C4:N10, N10:N11

SMILES: Nc1cc(OC(F)(F)F)[nH]n1

atom x y z
C1 -2.426 0.589 -0.980
C2 -1.812 1.305 -1.924
C3 -2.556 2.165 -2.800
N4 -3.109 2.869 -3.537
C5 -0.323 1.280 -2.174
O6 0.362 0.463 -1.258
C7 0.595 1.046 -0.038
C8 0.902 0.324 1.038
C9 0.988 -1.171 1.086
C10 0.083 -1.719 2.188
C11 2.434 -1.614 1.310
H12 -3.497 0.644 -0.852
H13 -1.853 -0.055 -0.332
H14 0.068 2.302 -2.150
H15 -0.127 0.873 -3.164
H16 0.537 2.128 -0.023
H17 1.118 0.876 1.946
H18 0.652 -1.561 0.125
H19 0.401 -1.345 3.163
H20 -0.953 -1.419 2.036
H21 0.125 -2.808 2.217
H22 3.078 -1.269 0.504
H23 2.500 -2.700 1.366
H24 2.815 -1.206 2.249

Bonds of each atom but hydrogen, with their lengths:
C1: C2 1.334, H12 1.080, H13 1.078
C2: C1 1.334, C3 1.435, C5 1.510
C3: C2 1.435, N4 1.160
N4: C3 1.160
C5: C2 1.510, O6 1.406, H14 1.095, H15 1.088
O6: C5 1.406, C7 1.372
C7: O6 1.372, C8 1.332, H16 1.084
C8: C7 1.332, C9 1.498, H17 1.084
C9: C8 1.498, C10 1.528, C11 1.529, H18 1.090
C10: C9 1.528, H19 1.092, H20 1.089, H21 1.090
C11: C9 1.529, H22 1.088, H23 1.089, H24 1.092

Double bonds: C1=C2, C7=C8
Triple bond: C3#N4

C7=C8 Z: O6 and C9 on the same side

SMILES: C=C(C#N)CO/C=C\C(C)C

atom x y z
O1 0.446 -3.040 1.369
N2 0.850 -2.240 0.621
O3 -0.225 -1.670 -0.139
C4 0.281 -0.654 -1.006
C5 -0.430 0.644 -0.705
C6 -0.056 1.184 0.648
O7 0.915 0.865 1.281
O8 -0.940 2.105 1.077
H9 0.091 -0.965 -2.031
H10 1.354 -0.562 -0.845
H11 -1.510 0.521 -0.758
H12 -0.157 1.400 -1.445
H13 -0.618 2.414 1.933

Bonds of each atom but hydrogen, with their lengths:
O1: N2 1.167
N2: O1 1.167, O3 1.435
O3: N2 1.435, C4 1.428
C4: O3 1.428, C5 1.510, H9 1.088, H10 1.089
C5: C4 1.510, C6 1.504, H11 1.088, H12 1.093
C6: C5 1.504, O7 1.202, O8 1.347
O7: C6 1.202
O8: C6 1.347, H13 0.965

Double bonds: O1=N2, C6=O7

SMILES: O=NOCCC(=O)O

atom x y z
C1 4.100 0.419 -1.504
C2 2.947 0.928 -1.047
C3 1.777 0.107 -0.844
C4 0.579 0.516 -0.391
Cl5 0.296 2.179 0.013
C6 -0.551 -0.460 -0.235
O7 -0.398 -1.596 -0.636
C8 -1.820 -0.023 0.463
C9 -1.546 0.014 1.972
C10 -2.967 -0.965 0.136
H11 4.968 1.044 -1.653
H12 4.192 -0.633 -1.738
H13 2.871 1.983 -0.818
H14 1.843 -0.950 -1.072
H15 -2.061 0.988 0.132
H16 -0.726 0.685 2.221
H17 -2.437 0.355 2.498
H18 -1.300 -0.985 2.329
H19 -3.873 -0.634 0.644
H20 -3.161 -0.996 -0.935
H21 -2.735 -1.976 0.462

Bonds of each atom but hydrogen, with their lengths:
C1: C2 1.341, H11 1.080, H12 1.082
C2: C1 1.341, C3 1.444, H13 1.082
C3: C2 1.444, C4 1.345, H14 1.083
C4: C3 1.345, Cl5 1.735, C6 1.501
Cl5: C4 1.735
C6: C4 1.501, O7 1.214, C8 1.513
O7: C6 1.214
C8: C6 1.513, C9 1.534, C10 1.520, H15 1.091
C9: C8 1.534, H16 1.088, H17 1.089, H18 1.089
C10: C8 1.520, H19 1.090, H20 1.089, H21 1.087

Double bonds: C1=C2, C3=C4, C6=O7

C3=C4 Z: C2 and Cl5 on the same side

SMILES: C=C/C=C(\Cl)C(=O)C(C)C

atom x y z
C1 0.003 -3.806 -0.232
C2 0.194 -2.573 -0.679
O3 -0.511 -1.529 -0.100
C4 -0.299 -0.298 -0.597
O5 0.427 -0.040 -1.520
C6 -1.093 0.729 0.163
S7 -0.026 1.766 1.160
C8 0.864 2.726 -0.019
O9 -0.890 2.635 1.900
O10 0.895 0.904 1.836
H11 0.552 -4.617 -0.680
H12 -0.685 -4.013 0.572
H13 0.863 -2.285 -1.474
H14 -1.636 1.374 -0.525
H15 -1.775 0.274 0.877
H16 1.394 2.061 -0.693
H17 1.557 3.327 0.566
H18 0.166 3.364 -0.554

Bonds of each atom but hydrogen, with their lengths:
C1: C2 1.325, H11 1.077, H12 1.078
C2: C1 1.325, O3 1.386, H13 1.078
O3: C2 1.386, C4 1.344
C4: O3 1.344, O5 1.202, C6 1.504
O5: C4 1.202
C6: C4 1.504, S7 1.791, H14 1.088, H15 1.087
S7: C6 1.791, C8 1.762, O9 1.432, O10 1.431
C8: S7 1.762, H16 1.085, H17 1.088, H18 1.086
O9: S7 1.432
O10: S7 1.431

Double bonds: C1=C2, C4=O5, S7=O9, S7=O10

SMILES: C=COC(=O)CS(C)(=O)=O